# Calculated heats of reaction (gas phase, 298.15 K, ±0.5 to 1.1 kcal/mol)

reaction: heat of reaction (kcal/mol) | Gibbs energy of reaction (kcal/mol)
C[Si](C)(C)C1=CC(c2ccc(C(F)(F)F)cc2)C1 + water (O) ⇌ C[Si](C)(C)C1(O)CC(c2ccc(C(F)(F)F)cc2)C1: -10.8 | 1.1
C[Si](C)(C)C1=CC(c2ccc(C(F)(F)F)cc2)C1 + chlorine (ClCl) ⇌ C[Si](C)(C)C1=CC(Cl)(c2ccc(C(F)(F)F)cc2)C1 + hydrogen chloride (Cl): -30.5 | -29.8
C[Si](C)(C)C1=CC(c2ccc(C(F)(F)F)cc2)C1 + nitric acid (O[N+](=O)[O-]) ⇌ C[Si](C)(C)C1=CC(c2ccc(C(F)(F)F)cc2[N+](=O)[O-])C1 + water (O): -26.9 | -25.0
C[Si](C)(C)C1=CC(c2ccc(C(F)(F)F)cc2)C1 + hydrogen chloride (Cl) ⇌ C[Si](C)(C)C1CC(c2ccc(C(F)(F)F)cc2)C1Cl: -18.3 | -7.0
C[Si](C)(C)C1=CCC1 + chlorine (ClCl) ⇌ C[Si](C)(CCl)C1=CCC1 + hydrogen chloride (Cl): -26.9 | -26.5
C[Si](C)(C)C1=CCC1 + hydrogen bromide (Br) ⇌ C[Si](C)(C)C1(Br)CCC1: -22.2 | -10.3
C[Si](C)(C)C1=CCC1 + water (O) ⇌ C[Si](C)(C)C1CCC1O: -14.0 | -1.8
C[Si](C)(C)C1=CCC1 + water (O) ⇌ C[Si](C)(C)C1(O)CCC1: -12.2 | 0.1
C[Si](C)(C)C1C=C(F)C1 + hydrogen bromide (Br) ⇌ C[Si](C)(C)C1CC(F)C1Br: -22.0 | -10.9
C[Si](C)(C)C1C=C(F)C1 + chlorine (ClCl) ⇌ C[Si](C)(C)C1C=C(F)C1Cl + hydrogen chloride (Cl): -28.8 | -28.4
C[Si](C)(C)C1C=C(F)C1 + hydrogen chloride (Cl) ⇌ C[Si](C)(C)C1CC(F)C1Cl: -20.1 | -9.1
C[Si](C)(C)C1C=C(F)C1 + hydrogen ([H][H]) ⇌ C[Si](C)(C)C1CC(F)C1: -32.6 | -23.6
C[Si](C)(C)C1C=C(OC(F)(F)F)C1 + hydrogen chloride (Cl) ⇌ C[Si](C)(C)C1CC(OC(F)(F)F)C1Cl: -19.7 | -8.7
C[Si](C)(C)C1C=C(OC(F)(F)F)C1 + hydrogen bromide (Br) ⇌ C[Si](C)(C)C1CC(Br)(OC(F)(F)F)C1: -18.3 | -6.7
C[Si](C)(C)C1C=C(OC(F)(F)F)C1 + chlorine (ClCl) ⇌ C[Si](C)(CCl)C1C=C(OC(F)(F)F)C1 + hydrogen chloride (Cl): -25.4 | -24.7
C[Si](C)(C)C1C=C(OC(F)(F)F)C1 + chlorine (ClCl) ⇌ C[Si](C)(C)C1C=C(OC(F)(F)F)C1Cl + hydrogen chloride (Cl): -28.7 | -28.3
C[Si](C)(C)C1C=CC1 + bromine (BrBr) ⇌ C[Si](C)(C)C1CC(Br)C1Br: -35.6 | -23.9
C[Si](C)(C)C1C=CC1 + hydrogen chloride (Cl) ⇌ C[Si](C)(C)C1CC(Cl)C1: -20.0 | -9.1
C[Si](C)(C)C1C=CC1 + chlorine (ClCl) ⇌ C[Si](C)(C)C1(Cl)C=CC1 + hydrogen chloride (Cl): -32.4 | -31.6
C[Si](C)(C)C1C=CC1 + hydrogen chloride (Cl) ⇌ C[Si](C)(C)C1CCC1Cl: -20.1 | -8.5
Cc1ccc(C2=CC(c3ccccc3)C2)cc1 + hydrogen ([H][H]) ⇌ Cc1ccc(C2CC(c3ccccc3)C2)cc1: -27.3 | -18.1
Cc1ccc(C2=CC(c3ccccc3)C2)cc1 + nitric acid (O[N+](=O)[O-]) ⇌ Cc1ccc(C2=CC(c3ccccc3)C2)cc1[N+](=O)[O-] + water (O): -28.7 | -26.3
Cc1ccc(C2=CC(c3ccccc3)C2)cc1 + nitric acid (O[N+](=O)[O-]) ⇌ Cc1ccc(C2=CC(c3cccc([N+](=O)[O-])c3)C2)cc1 + water (O): -31.1 | -29.3
Cc1ccc(C2=CC(c3ccccc3)C2)cc1 + chlorine (ClCl) ⇌ Cc1ccc(C2=CC(Cl)(c3ccccc3)C2)cc1 + hydrogen chloride (Cl): -30.9 | -30.2
Cc1ccc(C2=CCC2)cc1 + hydrogen ([H][H]) ⇌ (4-methylphenyl)cyclobutane (Cc1ccc(C2CCC2)cc1): -27.0 | -17.9
Cc1ccc(C2=CCC2)cc1 + water (O) ⇌ Cc1ccc(C2CCC2O)cc1: -10.7 | 0.9
Cc1ccc(C2=CCC2)cc1 + chlorine (ClCl) ⇌ Cc1ccc(C2=CCC2)c(Cl)c1 + hydrogen chloride (Cl): -29.1 | -28.3
Cc1ccc(C2=CCC2)cc1 + hydrogen bromide (Br) ⇌ Cc1ccc(C2(Br)CCC2)cc1: -17.0 | -5.7
ClCC1=CCC1 + water (O) ⇌ OC1CCC1CCl: -15.6 | -3.9
ClCC1=CCC1 + hydrogen bromide (Br) ⇌ ClCC1(Br)CCC1: -21.5 | -10.0
ClCC1=CCC1 + water (O) ⇌ OCC1=CCC1 + hydrogen chloride (Cl): 6.4 | 6.9
ClCC1=CCC1 + hydrogen bromide (Br) ⇌ ClCC1CCC1Br: -21.9 | -10.6
Clc1ccc(C2C=C(c3ccccc3)C2)cc1 + hydrogen chloride (Cl) ⇌ Clc1ccc(C2CC(c3ccccc3)C2Cl)cc1: -15.8 | -4.7
Clc1ccc(C2C=C(c3ccccc3)C2)cc1 + chlorine (ClCl) ⇌ Clc1ccc(C2C=C(c3ccccc3)C2Cl)cc1 + hydrogen chloride (Cl): -31.2 | -30.6
Clc1ccc(C2C=C(c3ccccc3)C2)cc1 + hydrogen bromide (Br) ⇌ Clc1ccc(C2CC(Br)(c3ccccc3)C2)cc1: -16.9 | -5.6
Clc1ccc(C2C=C(c3ccccc3)C2)cc1 + nitric acid (O[N+](=O)[O-]) ⇌ O=[N+]([O-])c1ccccc1C1=CC(c2ccc(Cl)cc2)C1 + water (O): -25.6 | -23.8
Clc1ccc(C2C=C(c3ccco3)C2)cc1 + hydrogen chloride (Cl) ⇌ Clc1ccc(C2CC(Cl)(c3ccco3)C2)cc1: -14.6 | -3.3
Clc1ccc(C2C=C(c3ccco3)C2)cc1 + hydrogen ([H][H]) ⇌ Clc1ccc(C2CC(c3ccco3)C2)cc1: -28.6 | -19.5
Clc1ccc(C2C=C(c3ccco3)C2)cc1 + hydrogen bromide (Br) ⇌ Clc1ccc(C2CC(c3ccco3)C2Br)cc1: -18.6 | -7.5
Clc1ccc(C2C=C(c3ccco3)C2)cc1 + chlorine (ClCl) ⇌ Clc1ccc(C2(Cl)C=C(c3ccco3)C2)cc1 + hydrogen chloride (Cl): -30.4 | -29.8
Clc1ccc(C2C=C(c3cccs3)C2)cc1 + chlorine (ClCl) ⇌ Clc1ccc(C2C=C(c3sccc3Cl)C2)cc1 + hydrogen chloride (Cl): -27.9 | -27.0
Clc1ccc(C2C=C(c3cccs3)C2)cc1 + hydrogen ([H][H]) ⇌ Clc1ccc(C2CC(c3cccs3)C2)cc1: -27.6 | -18.4
Clc1ccc(C2C=C(c3cccs3)C2)cc1 + chlorine (ClCl) ⇌ Clc1ccc(C2C=C(c3cccs3)C2Cl)cc1 + hydrogen chloride (Cl): -31.1 | -30.5
Clc1ccc(C2C=C(c3cccs3)C2)cc1 + bromine (BrBr) ⇌ Clc1ccc(C2CC(Br)(c3cccs3)C2Br)cc1: -27.8 | -15.6
Clc1ccc(C2C=CC2)cc1 + hydrogen ([H][H]) ⇌ (4-chlorophenyl)cyclobutane (Clc1ccc(C2CCC2)cc1): -32.4 | -23.5
Clc1ccc(C2C=CC2)cc1 + chlorine (ClCl) ⇌ Clc1ccc(C2(Cl)C=CC2)cc1 + hydrogen chloride (Cl): -30.3 | -29.5
Clc1ccc(C2C=CC2)cc1 + chlorine (ClCl) ⇌ Clc1ccc(C2C=CC2Cl)cc1 + hydrogen chloride (Cl): -31.0 | -30.4
Clc1ccc(C2C=CC2)cc1 + nitric acid (O[N+](=O)[O-]) ⇌ O=[N+]([O-])c1cc(Cl)ccc1C1C=CC1 + water (O): -27.2 | -25.5